## Electron affinities of radicals (calculated, gas phase, 298.15 K, ±2 kJ/mol)

radical: anion; electron affinity (kJ/mol)
[C]#CCNC(=O)NCCN: [C-]#CCNC(=O)NCCN; 353.3
C#CC[N]C(=O)NCCN: C#CC[N-]C(=O)NCCN; 262.2
C#CCNC(=O)[N]CCN: C#CCNC(=O)[N-]CCN; 266.0
[C]#CCNC(=O)NCN: [C-]#CCNC(=O)NCN; 354.1
C#CC[N]C(=O)NCN: C#CC[N-]C(=O)NCN; 269.6
C#CCNC(=O)[N]CN: C#CCNC(=O)[N-]CN; 262.9
[C]#CCNC(=O)NCN(C)C: [C-]#CCNC(=O)NCN(C)C; 331.5
C#CC[N]C(=O)NCN(C)C: C#CC[N-]C(=O)NCN(C)C; 265.8
C#CCNC(=O)[N]CN(C)C: C#CCNC(=O)[N-]CN(C)C; 259.7